Calculated bond dissociation enthalpies of CC(C=O)CC#N (isolated molecules, 298.15 K, machine-learned potential, ±1.8 kJ/mol)

bond: radicals formed, bond dissociation enthalpy (kJ/mol)
C-C: [CH2]C(C)C=O + [C]#N, 507
C-H: [CH2]C(C=O)CC#N + [H], 429
C-H: CC([CH]C#N)C=O + [H], 393
C-H: CC([C]=O)CC#N + [H], 377
C-H: C[C](C=O)CC#N + [H], 369
C-C: C[CH]CC#N + [CH]=O, 347
C-C: [CH3] + N#CC[CH]C=O, 346
C-C: C[CH]C=O + [CH2]C#N, 303